Computed reaction energies (gas phase, 298.15 K, ±0.03 eV)

reaction: type, reaction enthalpy (eV)
OCc1c[nH]c2cc(F)ccc12 + C → CO + Cc1c[nH]c2cc(F)ccc12: exchange of groups with methane, 0.224
OCc1c[nH]c2cc(F)ccc12 + ClCl → OCc1c[nH]c2cc(F)c(Cl)cc12 + Cl: chlorination of the aromatic ring, -1.146
OCc1c[nH]c2cc(F)ccc12 + ClCl → OCc1c(Cl)[nH]c2cc(F)ccc12 + Cl: chlorination of the aromatic ring, -1.199
OCc1c[nH]c2cc(F)ccc12 → O=Cc1c[nH]c2cc(F)ccc12 + [H][H]: loss of hydrogen from the alcohol, 0.531